Deprotonation enthalpies of CC(=O)OC1=CCC1, calculated (gas phase, 298.15 K, from a machine-learned potential, ±0.02 eV):

ion formed: atom; deprotonation enthalpy (eV)
[CH2-]C(=O)OC1=CCC1: C; 15.788